## Computed deprotonation enthalpies (isolated molecules, 298.15 K, machine-learned potential, ±2 kJ/mol)

### COC(=O)CC(=O)CC(F)F

{"ion_formed": "COC(=O)[CH-]C(=O)CC(F)F", "atom": "C", "deprotonation_enthalpy_kj_per_mol": 1397}
{"ion_formed": "COC(=O)CC(=O)[CH-]C(F)F", "atom": "C", "deprotonation_enthalpy_kj_per_mol": 1443}

### COC(=O)CC(=O)CC(N)=O

{"ion_formed": "COC(=O)[CH-]C(=O)CC(N)=O", "atom": "C", "deprotonation_enthalpy_kj_per_mol": 1387}
{"ion_formed": "COC(=O)CC(=O)[CH-]C(N)=O", "atom": "C", "deprotonation_enthalpy_kj_per_mol": 1404}
{"ion_formed": "COC(=O)CC(=O)CC([NH-])=O", "atom": "N", "deprotonation_enthalpy_kj_per_mol": 1463}

### COC(=O)CC(=O)CC=O

{"ion_formed": "COC(=O)CC(=O)[CH-]C=O", "atom": "C", "deprotonation_enthalpy_kj_per_mol": 1388}
{"ion_formed": "COC(=O)[CH-]C(=O)CC=O", "atom": "C", "deprotonation_enthalpy_kj_per_mol": 1398}